Calculated conformers (gas phase, atoms numbered as in the SMILES, hydrogens last, ±0.1 kcal/mol)

Cc1ccc(\C=C/C=C/C=C/[S@@](C)=O)cc1:

conformer,shape,ΔE (kcal/mol)
1,C4-C5-C6-C7 39°; C6-C7-C8-C9 -176°; C8-C9-C10-C11 -179°; C10-C11-S12-C13 -118°,0.00
2,C4-C5-C6-C7 145°; C6-C7-C8-C9 173°; C8-C9-C10-C11 178°; C10-C11-S12-C13 -119°,0.01
3,C4-C5-C6-C7 39°; C6-C7-C8-C9 -176°; C8-C9-C10-C11 -180°; C10-C11-S12-C13 -119°,0.01
4,C4-C5-C6-C7 142°; C6-C7-C8-C9 176°; C8-C9-C10-C11 180°; C10-C11-S12-C13 123°,1.45
5,C4-C5-C6-C7 -142°; C6-C7-C8-C9 36°; C8-C9-C10-C11 179°; C10-C11-S12-C13 -118°,3.88

Cl/C=C/C=C/C=C/Br:

conformer,shape,ΔE (kcal/mol)
1,C2-C3-C4-C5 180°; C4-C5-C6-C7 180°,0.00
2,C2-C3-C4-C5 -180°; C4-C5-C6-C7 33°,3.10
3,C2-C3-C4-C5 35°; C4-C5-C6-C7 35°,5.94

Cl/C=C/C=C\C=C/Br:

conformer,shape,ΔE (kcal/mol)
1,C2-C3-C4-C5 180°; C4-C5-C6-C7 -180°,0.00
2,C2-C3-C4-C5 -41°; C4-C5-C6-C7 172°,2.90
3,C2-C3-C4-C5 -178°; C4-C5-C6-C7 57°,3.72

Cl/C=C/C=C\C=C\Br:

conformer,shape,ΔE (kcal/mol)
1,C2-C3-C4-C5 180°; C4-C5-C6-C7 180°,0.00
2,C2-C3-C4-C5 -174°; C4-C5-C6-C7 43°,2.95
3,C2-C3-C4-C5 -45°; C4-C5-C6-C7 -46°,7.52

Cl/C=C/C=C/C=C\C1CC1:

conformer,shape,ΔE (kcal/mol)
1,C2-C3-C4-C5 -180°; C4-C5-C6-C7 179°; C6-C7-C8-C9 75°,0.00
2,C2-C3-C4-C5 -180°; C4-C5-C6-C7 27°; C6-C7-C8-C9 123°,2.79
3,C2-C3-C4-C5 32°; C4-C5-C6-C7 -178°; C6-C7-C8-C9 -149°,3.07
4,C2-C3-C4-C5 32°; C4-C5-C6-C7 -179°; C6-C7-C8-C9 36°,4.26

Cl/C=C/C=C\C=C/C1CC1:

conformer,shape,ΔE (kcal/mol)
1,C2-C3-C4-C5 173°; C4-C5-C6-C7 -50°; C6-C7-C8-C9 -156°,0.00
2,C2-C3-C4-C5 179°; C4-C5-C6-C7 -177°; C6-C7-C8-C9 -140°,0.26
3,C2-C3-C4-C5 -179°; C4-C5-C6-C7 179°; C6-C7-C8-C9 36°,1.60